Enthalpies of isomers, computed (gas phase, 298.15 K, ±0.3 kcal/mol)

C20H30N2O

| isomer | relative enthalpy (kcal/mol) |
| --- | --- |
| Cc1cccc(/C=N/O)c1NC[C@H]1CCC[C@@H]2CCCC[C@H]2C1 | 0.0 |
| Cc1cccc(/C=N/O)c1NC[C@H]1CCC[C@H]2CCCC[C@H]2C1 | 2.3 |
| Cc1cccc(/C=N\O)c1NC[C@H]1CCC[C@H]2CCCC[C@@H]2C1 | 3.2 |
| Cc1cccc(/C=N\O)c1NC[C@H]1CCC[C@H]2CCCC[C@H]2C1 | 5.3 |

C13H20N4O2

| isomer | relative enthalpy (kcal/mol) |
| --- | --- |
| N[C@]1(CO)CNC[C@H]1/C=C/c1cncc(CCO)n1 | 0.0 |
| N[C@]1(CO)CNC[C@H]1/C=C\c1cncc(CCO)n1 | 0.8 |
| N[C@]1(CO)CNC[C@@H]1/C=C\c1cncc(CCO)n1 | 1.5 |
| N[C@]1(CO)CNC[C@@H]1/C=C/c1cncc(CCO)n1 | 2.0 |